## Enthalpies of isomers, calculated (isolated molecules, 298.15 K, machine-learned potential, ±0.3 kcal/mol)

### C8H13O4P

{"isomer": "CP(C)[C@H]1C(=O)OC[C@H]1CC(=O)O", "relative_enthalpy_kcal_per_mol": 0.6}
{"isomer": "CP(C)[C@H]1C(=O)OC[C@@H]1CC(=O)O", "relative_enthalpy_kcal_per_mol": 0.0}

### C4H6BrNO2

{"isomer": "N#C[C@](O)(CO)CBr", "relative_enthalpy_kcal_per_mol": 24.9}
{"isomer": "CC(=O)NCC(=O)Br", "relative_enthalpy_kcal_per_mol": 0.0}
{"isomer": "N#CCC(O)(O)CBr", "relative_enthalpy_kcal_per_mol": 12.7}

### C12H16FN3OS2

{"isomer": "O=C(N[C@H]1CCc2cscc2C1)N[C@]1(F)CNSC1", "relative_enthalpy_kcal_per_mol": 1.1}
{"isomer": "O=C(N[C@H]1CCc2cscc2C1)N[C@@]1(F)CNSC1", "relative_enthalpy_kcal_per_mol": 0.0}